Acidities, computed (gas phase, 298.15 K, from a machine-learned potential, ±0.02 eV):

**CC(C=O)C(F)(F)F**

ion formed: atom, deprotonation enthalpy (eV)
- C[C-](C=O)C(F)(F)F: C, 14.971

**NNC1CCCCO1**

- N[N-]C1CCCCO1: N, 16.669
- [NH-]NC1CCCCO1: N, 17.156

**N#Cc1ccnc(S)c1**

- N#Cc1ccnc([S-])c1: S, 14.232

**O=C(C=CO)CF**

- O=C(C=C[O-])CF: O, 14.601
- O=C(C=CO)[CH-]F: C, 15.352

**CC(=O)CCC=S**

- [CH2-]C(=O)CCC=S: C, 15.567

**CC(=O)CC(C)(C)S**

- CC(=O)CC(C)(C)[S-]: S, 14.983
- CC(=O)[CH-]C(C)(C)S: C, 15.408
- [CH2-]C(=O)CC(C)(C)S: C, 15.681

**O=C=NCC(=O)O**

- O=C=NCC(=O)[O-]: O, 14.330
- O=C=N[CH-]C(=O)O: C, 15.317

**CSc1c[nH]c(O)n1**

- CSc1c[nH]c([O-])n1: O, 14.693
- CSc1c[n-]c(O)n1: N, 14.784

**O=CCC(=O)S**

- O=CCC(=O)[S-]: S, 14.161
- O=C[CH-]C(=O)S: C, 14.227